Computed isomers of C5H5NO4 (gas phase, 298.15 K, ±1.9 kJ/mol)

isomer	enthalpy above the lowest of these (kJ/mol)
COc1coc(C(=O)O)n1	34.1
COC(=O)c1coc(O)n1	0.0